## Computed tautomers (isolated molecules, 298.15 K, ±3 kJ/mol)

tautomer A                 tautomer B                 ΔH (A to B) (kJ/mol)  ΔG (A to B) (kJ/mol)  B at equilibrium (%)
O=C(Cc1ccccc1)OCC1CC1      OC(=Cc1ccccc1)OCC1CC1      90                    90                    <1
O=C(Cc1ccccc1)OCCc1ccccc1  OC(=Cc1ccccc1)OCCc1ccccc1  104                   103                   <1